# Calculated enthalpies of isomers (isolated molecules, 298.15 K)

## C20H29NO3 (±0.3 kcal/mol)

{"isomer": "N[C@@]12CC[C@@H](Cc3ccc(CCO)cc3)C[C@@H]1C[C@@H](C(=O)O)CC2", "delta_h_relative_to_the_lowest_isomer_listed_kcal_per_mol": 4.2}
{"isomer": "N[C@@]12CC[C@@H](Cc3ccc(CCO)cc3)C[C@@H]1C[C@H](C(=O)O)CC2", "delta_h_relative_to_the_lowest_isomer_listed_kcal_per_mol": 2.6}
{"isomer": "N[C@@]12CC[C@@H](Cc3ccc(CCO)cc3)C[C@H]1C[C@H](C(=O)O)CC2", "delta_h_relative_to_the_lowest_isomer_listed_kcal_per_mol": 0.2}
{"isomer": "N[C@@]12CC[C@@H](Cc3ccc(CCO)cc3)C[C@H]1C[C@@H](C(=O)O)CC2", "delta_h_relative_to_the_lowest_isomer_listed_kcal_per_mol": 0.0}

## C8H10O3 (±0.5 kcal/mol)

{"isomer": "COC(=O)C#CCCC(C)=O", "delta_h_relative_to_the_lowest_isomer_listed_kcal_per_mol": 16.8}
{"isomer": "COC(=O)C(=C=O)CC1CC1", "delta_h_relative_to_the_lowest_isomer_listed_kcal_per_mol": 11.0}
{"isomer": "C=C(C)C(=C=O)COC(C)=O", "delta_h_relative_to_the_lowest_isomer_listed_kcal_per_mol": 0.0}

## C12H9NO2 (±0.2 kcal/mol)

{"isomer": "N#Cc1ccc(CC(=O)/C=C\\C=O)cc1", "delta_h_relative_to_the_lowest_isomer_listed_kcal_per_mol": 2.9}
{"isomer": "N#Cc1ccc(CC(=O)/C=C/C=O)cc1", "delta_h_relative_to_the_lowest_isomer_listed_kcal_per_mol": 0.0}

## C8H12F2S (±0.2 kcal/mol)

{"isomer": "C=C[C@@H]1CSCC[C@@H]1C(F)F", "delta_h_relative_to_the_lowest_isomer_listed_kcal_per_mol": 0.5}
{"isomer": "C=C[C@@H]1CSCC[C@H]1C(F)F", "delta_h_relative_to_the_lowest_isomer_listed_kcal_per_mol": 0.0}

## C13H15FS (±0.2 kcal/mol)

{"isomer": "F[C@@H]1CCS[C@H](/C=C\\c2ccccc2)C1", "delta_h_relative_to_the_lowest_isomer_listed_kcal_per_mol": 0.7}
{"isomer": "F[C@@H]1CCS[C@@H](/C=C\\c2ccccc2)C1", "delta_h_relative_to_the_lowest_isomer_listed_kcal_per_mol": 0.6}
{"isomer": "F[C@@H]1CCS[C@@H](/C=C/c2ccccc2)C1", "delta_h_relative_to_the_lowest_isomer_listed_kcal_per_mol": 0.2}
{"isomer": "F[C@@H]1CCS[C@H](/C=C/c2ccccc2)C1", "delta_h_relative_to_the_lowest_isomer_listed_kcal_per_mol": 0.0}

## C8H11N3O2S (±0.2 kcal/mol)

{"isomer": "NC[C@@H]1C[C@@H]1S(=O)(=O)c1ccnnc1", "delta_h_relative_to_the_lowest_isomer_listed_kcal_per_mol": 1.7}
{"isomer": "NC[C@@H]1C[C@H]1S(=O)(=O)c1ccnnc1", "delta_h_relative_to_the_lowest_isomer_listed_kcal_per_mol": 0.0}

## C15H21NO4S (±0.3 kcal/mol)

{"isomer": "O=C(NCS(=O)(=O)[C@@H]1CCCC[C@@H]1CO)c1ccccc1", "delta_h_relative_to_the_lowest_isomer_listed_kcal_per_mol": 1.7}
{"isomer": "O=C(NCS(=O)(=O)[C@@H]1CCCC[C@H]1CO)c1ccccc1", "delta_h_relative_to_the_lowest_isomer_listed_kcal_per_mol": 0.0}

## C10H11NO (±0.2 kcal/mol)

{"isomer": "CC(=O)N[C@@H]1C=CC2=CC=C[C@H]21", "delta_h_relative_to_the_lowest_isomer_listed_kcal_per_mol": 0.3}
{"isomer": "CC(=O)N[C@@H]1C=CC2=CC=C[C@@H]21", "delta_h_relative_to_the_lowest_isomer_listed_kcal_per_mol": 0.0}